Computed positions (Å) and forces (eV/Å, ±0.009), distorted molecules. Atoms in the order of the SMILES, hydrogens last

O=NO/C=C/CO:

Energy above the relaxed shape: 0.959 eV

Positions:
O1 -1.485 -1.443 -3.528
N2 -1.452 -1.382 -2.438
O3 -0.403 -0.382 -1.947
C4 -0.436 -0.244 -0.650
C5 0.387 0.573 0.070
C6 0.426 0.774 1.574
O7 1.558 0.333 2.110
H8 -1.255 -0.774 -0.002
H9 1.111 1.087 -0.513
H10 -0.510 0.228 1.880
H11 0.373 1.822 1.712
H12 1.681 -0.505 1.841

Forces:
O1 0.117 -0.147 -6.404
N2 -0.528 -0.197 6.664
O3 0.460 0.208 -1.947
C4 -0.962 0.256 5.218
C5 -0.467 -0.864 -1.392
C6 -3.630 -0.675 -3.000
O7 1.883 3.046 2.848
H8 1.256 0.555 -1.739
H9 0.738 0.534 -0.301
H10 0.643 0.705 0.640
H11 -0.406 0.971 0.677
H12 0.897 -4.391 -1.265

N=C(Cc1ccc(Cl)cc1)c1ccccc1:

Energy above the relaxed shape: 0.546 eV

Positions:
N1 -0.726 -1.479 -0.145
C2 -0.509 -0.312 0.296
C3 0.586 0.622 -0.198
C4 1.415 0.034 -1.312
C5 0.958 0.275 -2.606
C6 1.712 -0.265 -3.701
C7 2.789 -1.052 -3.454
Cl8 3.718 -1.731 -4.727
C9 3.237 -1.282 -2.109
C10 2.499 -0.708 -1.097
C11 -1.382 0.155 1.460
C12 -1.135 1.424 2.060
C13 -1.924 1.811 3.098
C14 -3.011 1.012 3.584
C15 -3.210 -0.205 2.960
C16 -2.398 -0.650 1.905
H17 -0.094 -1.700 -0.883
H18 1.250 0.810 0.711
H19 0.096 1.558 -0.469
H20 0.095 0.841 -2.850
H21 1.392 -0.085 -4.717
H22 4.133 -1.873 -1.957
H23 2.835 -0.936 -0.043
H24 -0.353 2.058 1.683
H25 -1.797 2.772 3.552
H26 -3.602 1.348 4.377
H27 -4.003 -0.826 3.292
H28 -2.589 -1.612 1.431

Forces:
N1 -0.594 -0.191 0.376
C2 -0.524 0.226 1.040
C3 0.743 -0.365 1.556
C4 -3.552 2.492 -0.560
C5 2.165 -1.322 -1.388
C6 -1.872 0.928 0.634
C7 1.551 -0.580 1.960
Cl8 0.089 -0.122 -0.373
C9 -0.477 0.204 -2.013
C10 3.044 -2.240 2.372
C11 1.586 0.820 -1.129
C12 -0.250 -1.425 -0.717
C13 -1.714 0.041 1.267
C14 2.374 0.040 -2.039
C15 0.212 -0.008 -0.114
C16 -0.741 -0.090 0.501
H17 0.593 -0.264 -0.775
H18 -0.745 0.018 -1.111
H19 0.308 0.102 -0.131
H20 -0.631 0.488 0.170
H21 0.002 0.014 -0.016
H22 -0.220 0.068 0.156
H23 -0.463 0.469 -1.200
H24 0.105 0.117 0.052
H25 0.247 0.381 0.167
H26 -0.796 0.391 0.983
H27 -0.601 -0.521 0.216
H28 0.162 0.329 0.118

CN(C)C=C=CCP(C)C:

Energy above the relaxed shape: 0.162 eV

Positions:
C1 0.324 2.850 1.407
N2 -0.089 1.756 2.258
C3 -0.827 2.196 3.427
C4 -0.698 0.691 1.580
C5 -0.789 0.555 0.274
C6 -0.780 0.351 -1.021
C7 0.339 -0.332 -1.756
P8 -0.213 -1.953 -2.462
C9 1.415 -2.540 -3.078
C10 -0.306 -2.922 -0.905
H11 1.044 2.437 0.544
H12 0.868 3.578 2.005
H13 -0.531 3.347 0.929
H14 -0.206 2.874 4.009
H15 -1.073 1.337 4.048
H16 -1.759 2.714 3.164
H17 -1.098 -0.079 2.230
H18 -1.634 0.658 -1.617
H19 0.661 0.285 -2.599
H20 1.194 -0.483 -1.093
H21 2.184 -2.481 -2.307
H22 1.722 -1.940 -3.935
H23 1.327 -3.575 -3.409
H24 0.616 -2.845 -0.326
H25 -0.497 -3.968 -1.140
H26 -1.133 -2.552 -0.301

Forces:
C1 1.440 -0.845 -1.673
N2 0.065 -0.008 -0.147
C3 -0.014 0.015 0.021
C4 -0.007 -0.025 0.029
C5 -0.002 -0.005 -0.010
C6 -0.006 0.001 -0.013
C7 -0.012 -0.009 0.005
P8 0.002 0.013 0.014
C9 0.013 0.005 -0.026
C10 0.001 0.022 -0.002
H11 -1.611 0.923 1.922
H12 0.053 -0.026 -0.052
H13 0.064 -0.052 -0.076
H14 0.005 0.011 0.013
H15 0.005 0.002 -0.014
H16 0.005 0.000 -0.002
H17 -0.002 0.007 -0.008
H18 0.004 -0.002 0.006
H19 0.004 0.005 -0.006
H20 -0.001 -0.002 -0.004
H21 0.008 0.005 0.007
H22 -0.012 -0.013 0.019
H23 -0.004 -0.004 -0.004
H24 0.001 -0.002 -0.002
H25 0.001 -0.012 0.001
H26 -0.001 -0.003 0.001

CP(C)[C@H]1C(=O)OC[C@H]1CC(=O)O:

Energy above the relaxed shape: 0.366 eV

Positions:
C1 -0.200 0.788 2.810
P2 -0.618 -0.140 1.288
C3 0.292 -1.702 1.631
C4 0.524 0.737 0.090
C5 1.975 0.468 0.399
O6 2.631 0.872 1.317
O7 2.495 -0.382 -0.526
C8 1.506 -0.732 -1.500
C9 0.403 0.319 -1.380
C10 -0.943 -0.198 -1.847
C11 -2.021 0.843 -1.732
O12 -1.848 2.001 -1.454
O13 -3.235 0.328 -2.003
H14 -0.579 1.806 2.727
H15 -0.702 0.307 3.649
H16 0.745 0.813 2.968
H17 1.337 -1.537 1.897
H18 0.237 -2.377 0.777
H19 -0.207 -2.190 2.467
H20 0.305 1.794 0.232
H21 1.987 -0.742 -2.475
H22 1.136 -1.734 -1.275
H23 0.673 1.182 -1.990
H24 -0.894 -0.505 -2.895
H25 -1.263 -1.074 -1.282
H26 -3.867 1.053 -1.912

Forces:
C1 -6.044 -0.119 -0.986
P2 -0.088 -0.014 -0.038
C3 0.035 0.028 0.009
C4 -0.008 0.019 0.013
C5 0.031 0.023 0.047
O6 -0.040 -0.016 -0.016
O7 -0.006 0.006 -0.009
C8 0.000 -0.001 -0.007
C9 0.005 -0.031 0.000
C10 0.019 0.003 -0.017
C11 -0.030 -0.008 -0.019
O12 0.003 0.012 0.007
O13 0.001 0.014 0.001
H14 -0.094 -0.024 -0.013
H15 -0.083 0.007 -0.020
H16 6.302 0.142 1.025
H17 -0.009 -0.012 -0.003
H18 0.000 0.004 0.000
H19 -0.003 -0.012 0.006
H20 0.009 -0.012 0.000
H21 0.000 -0.005 0.001
H22 -0.004 0.000 0.004
H23 0.003 0.014 -0.006
H24 -0.003 0.006 0.005
H25 -0.008 -0.016 0.010
H26 0.011 -0.009 0.003

CS/C=C/C(=O)OCc1ccc(F)cc1:

Energy above the relaxed shape: 6.238 eV

Positions:
C1 -4.203 0.685 2.790
S2 -2.947 -0.291 3.429
C3 -1.962 -0.596 1.994
C4 -2.485 -0.194 0.691
C5 -1.339 -0.385 -0.367
O6 -1.562 0.104 -1.537
O7 -0.433 -1.398 -0.273
C8 0.569 -1.473 -1.272
C9 1.731 -0.384 -1.217
C10 1.476 0.568 -1.913
C11 2.446 1.559 -1.912
C12 3.542 1.305 -1.112
F13 4.658 2.165 -1.081
C14 3.652 0.101 -0.395
C15 2.700 -0.697 -0.449
H16 -4.916 0.844 3.658
H17 -3.809 1.785 2.406
H18 -4.947 0.206 1.892
H19 -1.221 -1.265 2.061
H20 -3.192 0.583 0.486
H21 0.944 -2.531 -1.088
H22 -0.115 -1.554 -2.096
H23 0.666 0.702 -2.579
H24 2.544 2.472 -2.550
H25 4.700 0.032 0.270
H26 2.764 -1.844 0.113

Forces:
C1 -3.237 2.641 -2.366
S2 1.813 -1.239 -0.211
C3 -6.489 3.526 -2.844
C4 6.231 -1.621 2.619
C5 -3.676 -0.119 -5.084
O6 1.207 -0.554 3.924
O7 -0.755 1.766 3.536
C8 0.422 -2.048 0.143
C9 -8.277 -12.078 2.400
C10 -0.692 10.623 -6.915
C11 2.556 2.483 -0.431
C12 1.410 0.873 -0.300
F13 -1.910 -1.147 -0.091
C14 10.318 6.286 2.904
C15 0.249 -9.829 5.162
H16 0.881 0.057 -0.989
H17 -1.039 -2.797 0.899
H18 2.360 1.058 2.327
H19 2.856 -2.081 0.313
H20 -0.226 -0.048 -0.079
H21 0.048 1.400 -0.264
H22 0.943 0.627 -1.615
H23 -0.908 -0.266 -0.165
H24 -0.693 -0.950 0.602
H25 -3.037 -0.155 -1.874
H26 -0.355 3.593 -1.606

CP(C)[C@H]1C(=O)NC(=O)[C@@H]1C(F)F:

Energy above the relaxed shape: 1.704 eV

Positions:
C1 -2.186 -0.737 -0.468
P2 -0.566 -0.951 -1.306
C3 -0.788 0.238 -2.734
C4 0.644 0.034 -0.284
C5 -0.058 1.411 0.169
O6 -0.308 2.352 -0.514
N7 -0.279 1.395 1.520
C8 0.322 0.189 2.083
O9 0.149 -0.134 3.279
C10 0.947 -0.621 1.074
C11 2.357 -0.818 1.404
F12 3.037 0.442 1.277
F13 2.975 -1.578 0.410
H14 -2.981 -1.133 -1.163
H15 -2.382 0.391 -0.362
H16 -2.165 -1.097 0.506
H17 -1.025 1.144 -2.454
H18 0.221 0.243 -3.364
H19 -1.531 -0.287 -3.410
H20 1.473 0.229 -0.832
H21 -0.664 2.098 2.043
H22 0.406 -1.645 1.059
H23 2.536 -1.216 2.371

Forces:
C1 -0.439 3.012 -2.226
P2 0.431 -0.094 -0.956
C3 2.761 -6.194 -2.971
C4 -3.784 1.214 2.770
C5 1.518 -0.792 -0.233
O6 -0.484 0.824 -1.211
N7 2.813 -5.303 -0.679
C8 -3.652 2.128 4.712
O9 0.928 0.880 -2.950
C10 -1.482 -2.338 -2.296
C11 2.791 1.292 -2.655
F12 -1.141 -1.610 0.662
F13 -0.780 0.324 1.318
H14 0.828 0.087 1.114
H15 0.040 -1.425 -0.218
H16 -0.346 -1.221 1.586
H17 -1.420 4.651 1.281
H18 -2.031 0.068 1.409
H19 0.623 0.932 0.738
H20 2.438 0.674 -1.759
H21 -1.074 1.903 1.392
H22 1.073 1.313 0.468
H23 0.383 -0.326 0.709

C[C@H]1C[C@H]1CCO:

Energy above the relaxed shape: 0.246 eV

Positions:
C1 0.166 0.546 -2.264
C2 -0.393 1.195 -1.016
C3 -1.433 0.450 -0.224
C4 -0.026 0.660 0.354
C5 0.904 -0.516 0.541
C6 0.742 -1.166 1.903
O7 -0.560 -1.695 2.107
H8 1.186 0.911 -2.471
H9 0.151 -0.505 -2.204
H10 -0.425 0.889 -3.135
H11 -0.531 2.319 -1.057
H12 -1.669 -0.547 -0.554
H13 -2.226 1.033 0.250
H14 0.057 1.389 1.112
H15 1.953 -0.186 0.418
H16 0.708 -1.321 -0.240
H17 1.468 -1.964 2.025
H18 0.984 -0.396 2.675
H19 -1.127 -1.022 1.857

Forces:
C1 0.007 2.318 -0.545
C2 -0.024 0.925 0.184
C3 0.284 0.783 0.664
C4 -0.406 -0.880 -1.173
C5 0.039 -0.895 -1.137
C6 0.312 0.773 0.507
O7 2.033 -1.782 0.618
H8 -0.241 -0.345 0.216
H9 0.021 -1.186 -0.014
H10 0.127 -0.425 0.373
H11 0.235 -1.544 -0.043
H12 -0.160 -0.122 -0.014
H13 0.141 -0.389 -0.331
H14 0.007 0.724 0.750
H15 -0.364 -0.188 0.079
H16 0.250 1.044 0.825
H17 -0.156 -0.205 0.008
H18 -0.226 -0.461 -0.271
H19 -1.880 1.856 -0.696

N#Cc1ccc(CC(=O)/N=C/C(N)=O)cc1:

Energy above the relaxed shape: 9.187 eV

Positions:
N1 3.995 0.775 -3.352
C2 3.065 0.543 -2.857
C3 2.009 -0.022 -2.210
C4 1.956 -1.301 -1.455
C5 0.992 -1.889 -0.890
C6 -0.286 -1.083 -0.895
C7 -1.249 -1.754 -0.054
C8 -1.323 -1.488 1.482
O9 -0.941 -2.248 1.997
N10 -1.539 -0.238 1.841
C11 -0.377 0.627 2.072
C12 -0.528 2.040 2.421
N13 -1.816 2.544 2.524
O14 0.424 2.885 2.551
C15 -0.367 0.180 -1.468
C16 0.804 0.633 -2.170
H17 3.057 -1.838 -1.485
H18 1.052 -2.702 -0.336
H19 -2.445 -1.014 -0.269
H20 -1.530 -2.794 -0.157
H21 0.634 0.350 2.031
H22 -2.052 3.462 2.908
H23 -2.603 1.803 2.390
H24 -1.187 0.653 -1.570
H25 0.548 1.566 -2.619

Forces:
N1 10.110 3.109 -5.545
C2 -7.281 -2.967 4.351
C3 -4.656 -1.848 2.839
C4 10.293 1.686 -4.313
C5 -6.493 4.404 -0.393
C6 2.137 -1.536 0.790
C7 -7.626 4.227 -1.147
C8 -7.740 21.885 -20.926
O9 12.289 -27.746 21.446
N10 3.486 9.320 2.529
C11 -5.791 -3.654 -0.864
C12 -0.311 5.401 0.617
N13 -1.621 -3.225 -0.442
O14 -1.678 -3.496 -0.361
C15 7.143 -5.281 0.167
C16 -1.949 0.473 0.679
H17 -2.751 1.195 0.248
H18 0.220 -3.756 2.140
H19 2.736 -2.334 -0.126
H20 0.500 -0.116 -0.422
H21 1.186 -1.064 -0.376
H22 0.646 -0.756 -0.363
H23 1.918 2.092 0.484
H24 -5.676 3.327 -0.323
H25 0.908 0.657 -0.692